Bond dissociation enthalpies, calculated (gas phase, 298.15 K, ±1.8 kJ/mol)

**N#CC1CCO1**

bond: radicals formed; bond dissociation enthalpy (kJ/mol)
C-H: N#C[C]1CCO1 + [H]; 361.3
C-H: N#CC1C[CH]O1 + [H]; 404.8
C-H: N#CC1[CH]CO1 + [H]; 431.1
C-C: [C]#N + [CH]1CCO1; 475.5

**O=C(O)CC1CCO1**

C-C: [CH2]C(=O)O + [CH]1CCO1; 352.6
C-C: O=[C]O + [CH2]C1CCO1; 387.4
C-H: O=C(O)C[C]1CCO1 + [H]; 393.9
C-H: O=C(O)[CH]C1CCO1 + [H]; 397.5
C-H: O=C(O)CC1C[CH]O1 + [H]; 398.6
C-H: O=C(O)CC1[CH]CO1 + [H]; 426.3
C-O: O=[C]CC1CCO1 + [OH]; 457.7
O-H: [O]C(=O)CC1CCO1 + [H]; 460.5

**O=CC1CCO1**

C-C: [CH]=O + [CH]1CCO1; 330.4
C-H: O=C[C]1CCO1 + [H]; 336.1
C-H: O=[C]C1CCO1 + [H]; 374.8
C-H: O=CC1C[CH]O1 + [H]; 402.6
C-H: O=CC1[CH]CO1 + [H]; 424.7

**OB(O)C1CCO1**

C-H: OB(O)[C]1CCO1 + [H]; 353.9
C-H: OB(O)C1C[CH]O1 + [H]; 398.3
C-B: O[B]O + [CH]1CCO1; 415.3
C-H: OB(O)C1[CH]CO1 + [H]; 420.3
O-H: [O]B(O)C1CCO1 + [H]; 476.0
B-O: [OH] + O[B]C1CCO1; 628.4

**OCC1CCO1**

C-C: [CH2]O + [CH]1CCO1; 364.6
C-H: O[CH]C1CCO1 + [H]; 393.4
C-H: OC[C]1CCO1 + [H]; 400.1
C-H: OCC1C[CH]O1 + [H]; 401.2
C-O: [OH] + [CH2]C1CCO1; 402.3
C-H: OCC1[CH]CO1 + [H]; 429.7
O-H: [O]CC1CCO1 + [H]; 449.3

**SC1CCO1**

C-S: [SH] + [CH]1CCO1; 306.2
S-H: [S]C1CCO1 + [H]; 364.8
C-H: S[C]1CCO1 + [H]; 385.3
C-H: SC1C[CH]O1 + [H]; 402.2
C-H: SC1[CH]CO1 + [H]; 423.6

**[SiH3]C1CCO1**

C-Si: [SiH3] + [CH]1CCO1; 324.7
C-H: [SiH3][C]1CCO1 + [H]; 365.1
Si-H: [SiH2]C1CCO1 + [H]; 384.6
C-H: [SiH3]C1C[CH]O1 + [H]; 396.1
C-H: [SiH3]C1[CH]CO1 + [H]; 416.8

**c1coc(C2CCO2)c1**

C-H: c1coc([C]2CCO2)c1 + [H]; 350.4
C-H: [CH]1CC(c2ccco2)O1 + [H]; 402.0
C-H: [CH]1COC1c1ccco1 + [H]; 429.1
C-C: [c]1ccco1 + [CH]1CCO1; 456.5
C-H: [c]1ccc(C2CCO2)o1 + [H]; 500.2
C-H: [c]1coc(C2CCO2)c1 + [H]; 501.7
C-H: [c]1ccoc1C1CCO1 + [H]; 502.0